## Enthalpies of homolysis (calculated, isolated molecules, 298.15 K, machine-learned potential, ±2 kJ/mol)

### COCC(=O)N(C)Cc1ccccc1

bond	radicals formed	enthalpy of homolysis (kJ/mol)
C-O	[CH3] (methyl radical) + CN(Cc1ccccc1)C(=O)C[O]	352
C-O	C[O] (methoxy radical) + [CH2]C(=O)N(C)Cc1ccccc1	339
C-C	[CH2]OC + CN([C]=O)Cc1ccccc1	337
C-N	COC[C]=O + C[N]Cc1ccccc1	383
C-N	COCC(=O)[N]Cc1ccccc1 + [CH3] (methyl radical)	377
C-N	C[N]C(=O)COC + [CH2]c1ccccc1 (benzyl radical)	329
C-C	[CH2]N(C)C(=O)COC + [c]1ccccc1 (phenyl radical)	402
C-H	[CH2]OCC(=O)N(C)Cc1ccccc1 + [H] (hydrogen atom)	405
C-H	CO[CH]C(=O)N(C)Cc1ccccc1 + [H] (hydrogen atom)	376
C-H	[CH2]N(Cc1ccccc1)C(=O)COC + [H] (hydrogen atom)	390
C-H	COCC(=O)N(C)[CH]c1ccccc1 + [H] (hydrogen atom)	361
C-H	COCC(=O)N(C)Cc1[c]cccc1 + [H] (hydrogen atom)	470
C-H	COCC(=O)N(C)Cc1c[c]ccc1 + [H] (hydrogen atom)	471
C-H	COCC(=O)N(C)Cc1cc[c]cc1 + [H] (hydrogen atom)	472

### COCCN(C)C(=O)COC(C)=O

bond	radicals formed	enthalpy of homolysis (kJ/mol)
C-O	[CH3] (methyl radical) + CC(=O)OCC(=O)N(C)CC[O]	352
C-O	C[O] (methoxy radical) + [CH2]CN(C)C(=O)COC(C)=O	367
C-C	[CH2]OC + [CH2]N(C)C(=O)COC(C)=O	336
C-N	[CH2]COC + C[N]C(=O)COC(C)=O	381
C-N	COCC[N]C(=O)COC(C)=O + [CH3] (methyl radical)	371
C-N	C[N]CCOC + CC(=O)OC[C]=O	391
C-C	COCCN(C)[C]=O + [CH2]OC(C)=O	351
C-O	[CH2]C(=O)N(C)CCOC + CC([O])=O	352
C-O	COCCN(C)C(=O)C[O] + C[C]=O (acetyl radical)	417
C-C	COCCN(C)C(=O)CO[C]=O + [CH3] (methyl radical)	402
C-H	[CH2]OCCN(C)C(=O)COC(C)=O + [H] (hydrogen atom)	405
C-H	CO[CH]CN(C)C(=O)COC(C)=O + [H] (hydrogen atom)	400
C-H	COC[CH]N(C)C(=O)COC(C)=O + [H] (hydrogen atom)	394
C-H	[CH2]N(CCOC)C(=O)COC(C)=O + [H] (hydrogen atom)	403
C-H	COCCN(C)C(=O)[CH]OC(C)=O + [H] (hydrogen atom)	399
C-H	[CH2]C(=O)OCC(=O)N(C)CCOC + [H] (hydrogen atom)	414

### COCN(C)C(=O)CBr

bond	radicals formed	enthalpy of homolysis (kJ/mol)
C-O	[CH3] (methyl radical) + CN(C[O])C(=O)CBr	354
C-O	C[O] (methoxy radical) + [CH2]N(C)C(=O)CBr	342
C-N	[CH2]OC + C[N]C(=O)CBr	378
C-N	COC[N]C(=O)CBr + [CH3] (methyl radical)	379
C-N	C[N]COC + O=[C]CBr	382
C-C	COCN(C)[C]=O + [CH2]Br	345
C-Br	[CH2]C(=O)N(C)COC + [Br] (bromine atom)	272
C-H	[CH2]OCN(C)C(=O)CBr + [H] (hydrogen atom)	407
C-H	CO[CH]N(C)C(=O)CBr + [H] (hydrogen atom)	397
C-H	[CH2]N(COC)C(=O)CBr + [H] (hydrogen atom)	392
C-H	COCN(C)C(=O)[CH]Br + [H] (hydrogen atom)	403

### COCN(C)C(=O)CC(=O)OC

bond	radicals formed	enthalpy of homolysis (kJ/mol)
C-O	[CH3] (methyl radical) + COC(=O)CC(=O)N(C)C[O]	353
C-O	C[O] (methoxy radical) + [CH2]N(C)C(=O)CC(=O)OC	345
C-N	[CH2]OC + C[N]C(=O)CC(=O)OC	382
C-N	COC[N]C(=O)CC(=O)OC + [CH3] (methyl radical)	381
C-N	C[N]COC + COC(=O)C[C]=O	389
C-C	COCN(C)[C]=O + [CH2]C(=O)OC	335
C-C	[CH2]C(=O)N(C)COC + CO[C]=O	372
C-O	COCN(C)C(=O)C[C]=O + C[O] (methoxy radical)	419
C-O	COCN(C)C(=O)CC([O])=O + [CH3] (methyl radical)	369
C-H	[CH2]OCN(C)C(=O)CC(=O)OC + [H] (hydrogen atom)	406
C-H	CO[CH]N(C)C(=O)CC(=O)OC + [H] (hydrogen atom)	394
C-H	[CH2]N(COC)C(=O)CC(=O)OC + [H] (hydrogen atom)	397
C-H	COCN(C)C(=O)[CH]C(=O)OC + [H] (hydrogen atom)	398
C-H	[CH2]OC(=O)CC(=O)N(C)COC + [H] (hydrogen atom)	418